## Conformers, calculated (gas phase, atoms numbered as in the SMILES, hydrogens last, ±0.4 kJ/mol)

### c1cnc(C2CC2)c(C2CCC2)c1

conformer: shape, energy above the lowest (kJ/mol)
- 1: N3-C4-C5-C6 -39°; C4-C8-C9-C10 -67°, 0.0
- 2: N3-C4-C5-C6 35°; C4-C8-C9-C10 73°, 5.1

### c1cnc(C2CCC2)c(C2CCC2)c1

- 1: N3-C4-C5-C6 119°; C4-C9-C10-C11 -167°, 0.0
- 2: N3-C4-C5-C6 -5°; C4-C9-C10-C11 -76°, 3.6
- 3: N3-C4-C5-C6 93°; C4-C9-C10-C11 -84°, 4.9
- 4: N3-C4-C5-C6 -127°; C4-C9-C10-C11 -122°, 14.0
- 5: N3-C4-C5-C6 -6°; C4-C9-C10-C11 -77°, 17.7

### c1cncc(C2CCC2)c1 (3-cyclobutylpyridine)

- 1: C4-C5-C6-C7 128°, 0.0
- 2: C4-C5-C6-C7 -53°, 1.5
- 3: C4-C5-C6-C7 -165°, 6.7
- 4: C4-C5-C6-C7 -83°, 7.6

### c1cncc([C@H]2CO2)c1

- 1: C4-C5-C6-C7 131°, 0.0
- 2: C4-C5-C6-C7 -48°, 2.4